Conformers of O=C(c1cccc2cnccc12)[C@H]1CCCCO1, calculated (gas phase, atoms numbered as in the SMILES, hydrogens last, machine-learned potential, ±0.4 kJ/mol)

conformer: shape | ΔE (kJ/mol)
- 1: O1-C2-C3-C4 148°; O1-C2-C13-C14 19°; C2 on C13 axial | 0.0
- 2: O1-C2-C3-C4 39°; O1-C2-C13-C14 -47°; C2 on C13 equatorial | 7.8
- 3: O1-C2-C3-C4 -137°; O1-C2-C13-C14 -117°; C2 on C13 axial | 8.3
- 4: O1-C2-C3-C4 -138°; O1-C2-C13-C14 -115°; C2 on C13 axial | 8.3
- 5: O1-C2-C3-C4 60°; O1-C2-C13-C14 -99°; C2 on C13 axial | 14.8